## Isomers of C8H11NO3S, computed (isolated molecules, 298.15 K, ±2 kJ/mol)

isomer: relative enthalpy (kJ/mol)
- C=C[C@H](CC#N)O/C=C/S(C)(=O)=O: 251
- NC(=O)C[C@H](O)[C@H](O)c1cccs1: 0